Bond dissociation enthalpy by substituent, calculated (isolated molecules, 298.15 K, ±2 kJ/mol)

substituent	molecule	product	bond dissociation enthalpy (kJ/mol)
vinyl	C=CC(O)C(=O)OCNC(C)=O	C=C[C](O)C(=O)OCNC(C)=O + [H]	310
formyl	CC(=O)NCOC(=O)C(O)C=O	CC(=O)NCOC(=O)[C](O)C=O + [H]	316
phenyl	CC(=O)NCOC(=O)C(O)c1ccccc1	CC(=O)NCOC(=O)[C](O)c1ccccc1 + [H]	323
ethynyl	C#CC(O)C(=O)OCNC(C)=O	C#C[C](O)C(=O)OCNC(C)=O + [H]	324
acetyl	CC(=O)NCOC(=O)C(O)C(C)=O	CC(=O)NCOC(=O)[C](O)C(C)=O + [H]	326
cyano	CC(=O)NCOC(=O)C(O)C#N	CC(=O)NCOC(=O)[C](O)C#N + [H]	331
dimethylamino	CC(=O)NCOC(=O)C(O)N(C)C	CC(=O)NCOC(=O)[C](O)N(C)C + [H]	335
amino	CC(=O)NCOC(=O)C(N)O	CC(=O)NCOC(=O)[C](N)O + [H]	336
methylthio	CSC(O)C(=O)OCNC(C)=O	CS[C](O)C(=O)OCNC(C)=O + [H]	340
carbamoyl	CC(=O)NCOC(=O)C(O)C(N)=O	CC(=O)NCOC(=O)[C](O)C(N)=O + [H]	340
cyclopropyl	CC(=O)NCOC(=O)C(O)C1CC1	CC(=O)NCOC(=O)[C](O)C1CC1 + [H]	341
methyl	CC(=O)NCOC(=O)C(C)O	C[C](O)C(=O)OCNC(C)=O + [H]	341
acetamido	CC(=O)NCOC(=O)C(O)NC(C)=O	CC(=O)NCOC(=O)[C](O)NC(C)=O + [H]	342
mercapto	CC(=O)NCOC(=O)C(O)S	CC(=O)NCOC(=O)[C](O)S + [H]	343
ethyl	CCC(O)C(=O)OCNC(C)=O	CC[C](O)C(=O)OCNC(C)=O + [H]	344
carboxy	CC(=O)NCOC(=O)C(O)C(=O)O	CC(=O)NCOC(=O)[C](O)C(=O)O + [H]	347
benzyl	CC(=O)NCOC(=O)C(O)Cc1ccccc1	CC(=O)NCOC(=O)[C](O)Cc1ccccc1 + [H]	349
aminomethyl	CC(=O)NCOC(=O)C(O)CN	CC(=O)NCOC(=O)[C](O)CN + [H]	352
tert-butyl	CC(=O)NCOC(=O)C(O)C(C)(C)C	CC(=O)NCOC(=O)[C](O)C(C)(C)C + [H]	352
methoxycarbonyl	COC(=O)C(O)C(=O)OCNC(C)=O	COC(=O)[C](O)C(=O)OCNC(C)=O + [H]	353
H	CC(=O)NCOC(=O)CO	CC(=O)NCOC(=O)[CH]O + [H]	353
methoxy	COC(O)C(=O)OCNC(C)=O	CO[C](O)C(=O)OCNC(C)=O + [H]	354
isopropyl	CC(=O)NCOC(=O)C(O)C(C)C	CC(=O)NCOC(=O)[C](O)C(C)C + [H]	358
hydroxymethyl	CC(=O)NCOC(=O)C(O)CO	CC(=O)NCOC(=O)[C](O)CO + [H]	359
hydroxy	CC(=O)NCOC(=O)C(O)O	CC(=O)NCOC(=O)[C](O)O + [H]	362
chloro	CC(=O)NCOC(=O)C(O)Cl	CC(=O)NCOC(=O)[C](O)Cl + [H]	364
acetoxy	CC(=O)NCOC(=O)C(O)OC(C)=O	CC(=O)NCOC(=O)[C](O)OC(C)=O + [H]	371
trifluoromethyl	CC(=O)NCOC(=O)C(O)C(F)(F)F	CC(=O)NCOC(=O)[C](O)C(F)(F)F + [H]	376
nitro	CC(=O)NCOC(=O)C(O)[N+](=O)[O-]	CC(=O)NCOC(=O)[C](O)[N+](=O)[O-] + [H]	381
methylsulfonyl	CC(=O)NCOC(=O)C(O)S(C)(=O)=O	CC(=O)NCOC(=O)[C](O)S(C)(=O)=O + [H]	382
bromo	CC(=O)NCOC(=O)C(O)Br	CC(=O)NCOC(=O)[C](O)Br + [H]	389
fluoro	CC(=O)NCOC(=O)C(O)F	CC(=O)NCOC(=O)[C](O)F + [H]	391